Geometry and vibrations, computed (isolated molecules, Å, at the energy minimum)

CC(C)/C=C\C(=O)COC(F)(F)F, C8H11F3O2:

Harmonic vibrations (cm^-1): 18, 32, 41, 59, 74, 151, 159, 230, 236, 253, 266, 334, 344, 381, 416, 436, 471, 516, 587, 626, 655, 681, 699, 780, 800, 870, 900, 935, 956, 979, 1012, 1027, 1104, 1138, 1155, 1192, 1197, 1200, 1248, 1271, 1317, 1322, 1343, 1346, 1387, 1398, 1418, 1458, 1486, 1493, 1498, 1510, 1518, 1668, 1743, 3029, 3031, 3085, 3086, 3103, 3112, 3118, 3126, 3130, 3147, 3192
Zero-point energy: 116.5 kcal/mol
Entropy at 298.15 K (vibrations below 60 cm^-1 counted as 60): 493.2 J/(mol K)
Rotational constants (GHz): 1.588, 0.378, 0.345

24
CC(C)/C=C\C(=O)COC(F)(F)F
C 0.2054 0.6788 -1.2481
F -4.0006 0.8672 -1.8514
H -0.3628 -2.2106 2.1091
H -0.1571 2.1834 -2.7149
H -1.0178 1.7499 0.2026
C -2.8092 0.5010 -2.2815
H 1.3148 -2.6556 2.4269
H 3.1950 -1.0943 1.7799
F -2.4286 -0.5914 -1.6088
O 1.2287 0.0778 -1.5110
H 1.1787 -1.3033 0.3442
O -1.9642 1.5274 -2.1101
C 0.1339 0.3216 1.2151
C 2.4873 -0.2722 1.6747
H -0.5212 0.5395 -3.2538
C -0.2714 0.9726 0.1134
C 1.1030 -0.8151 1.3141
F -2.9162 0.1392 -3.5637
H 0.5624 -1.3503 3.3433
C 0.6222 -1.8176 2.3585
H 2.4563 0.2704 2.6212
C -0.5971 1.2331 -2.4195
H 2.8503 0.3996 0.8995
H -0.2918 0.6491 2.1604

CC(C)/C=C\C(=O)CS(C)(=O)=O, C8H14O3S:

Harmonic vibrations (cm^-1): 24, 33, 57, 63, 123, 162, 181, 207, 229, 247, 252, 266, 329, 346, 364, 391, 430, 461, 501, 513, 631, 718, 753, 768, 802, 844, 897, 930, 937, 956, 978, 979, 988, 1016, 1085, 1138, 1156, 1188, 1199, 1215, 1254, 1272, 1342, 1344, 1359, 1381, 1398, 1419, 1444, 1456, 1458, 1463, 1493, 1498, 1510, 1517, 1668, 1731, 3030, 3032, 3065, 3080, 3083, 3103, 3112, 3117, 3128, 3130, 3155, 3171, 3183, 3186
Zero-point energy: 134.3 kcal/mol
Entropy at 298.15 K (vibrations below 60 cm^-1 counted as 60): 495.0 J/(mol K)
Rotational constants (GHz): 2.127, 0.357, 0.346

26
CC(C)/C=C\C(=O)CS(C)(=O)=O
H -2.6677 -2.9121 0.4327
O 4.6196 0.8067 0.3411
H -3.8648 -2.0624 -0.5468
H 3.3498 3.0833 -0.8561
C -1.1736 -0.7230 1.0968
H 3.4142 1.7010 -1.9869
H -3.3816 0.7991 0.6574
H 2.7793 -0.7713 -1.1154
H -1.5929 -0.8566 2.0907
H 0.7270 -0.4187 1.9365
H -3.5851 0.4035 -1.0509
H -3.7290 -1.7129 1.1761
C -2.1499 -0.8513 -0.0311
S 3.2162 1.0809 0.2729
C 2.3936 -0.4442 -0.1529
C -3.1596 -1.9525 0.2761
H -2.1361 1.2629 -0.5117
H -1.6088 -1.0931 -0.9443
C 0.1419 -0.4663 1.0277
O 0.3805 0.0676 -1.2829
C 0.8865 -0.2584 -0.2244
H 1.8461 2.2090 -1.2813
H 2.6998 -1.1329 0.6338
C -2.8545 0.4899 -0.2467
O 2.5331 1.6308 1.4078
C 2.9161 2.1210 -1.1182

CC(C)CC(=O)/C=C/B(O)O, C7H13BO3:

Harmonic vibrations (cm^-1): 22, 39, 77, 96, 122, 128, 170, 209, 229, 262, 337, 352, 372, 424, 470, 479, 512, 526, 596, 636, 662, 821, 830, 853, 864, 921, 935, 980, 992, 1013, 1027, 1036, 1125, 1138, 1202, 1207, 1245, 1261, 1313, 1333, 1371, 1379, 1406, 1410, 1423, 1440, 1457, 1495, 1501, 1512, 1521, 1672, 1734, 3019, 3025, 3028, 3052, 3066, 3096, 3103, 3112, 3130, 3133, 3160, 3857, 3889
Zero-point energy: 125.5 kcal/mol
Entropy at 298.15 K (vibrations below 60 cm^-1 counted as 60): 472.3 J/(mol K)
Rotational constants (GHz): 2.272, 0.409, 0.365

24
CC(C)CC(=O)/C=C/B(O)O
C -1.8515 0.6886 -1.0738
H -2.7171 0.2394 -0.5835
H -0.9744 2.6574 -1.2228
O -1.4974 0.1653 1.6680
C -1.8302 2.1759 -0.7440
C 0.6993 -0.6130 1.6031
C -0.5474 -0.1161 0.9621
C -0.6040 -0.0078 -0.5452
C 1.8037 -1.0186 0.9600
O 4.1084 -1.9809 0.8835
H 2.4845 -1.3194 3.5231
O 3.2393 -1.6349 3.0266
H -1.7677 2.3442 0.3290
H 1.8100 -0.9799 -0.1238
H -2.7330 2.6640 -1.1106
H -2.0146 -0.5854 -2.8277
C -1.9654 0.4747 -2.5778
H -1.1029 0.9018 -3.0937
B 3.0866 -1.5599 1.6736
H -0.5386 -1.0273 -0.9392
H 4.8535 -2.2980 1.3985
H 0.2935 0.5071 -0.9002
H 0.6246 -0.6344 2.6867
H -2.8593 0.9572 -2.9718

CC(C)CC(=O)/C=C\B(O)O, C7H13BO3:

Harmonic vibrations (cm^-1): 23, 51, 86, 101, 121, 221, 229, 254, 259, 267, 280, 362, 385, 430, 462, 490, 557, 604, 656, 722, 782, 787, 852, 878, 907, 919, 935, 979, 987, 1042, 1042, 1088, 1125, 1164, 1181, 1208, 1229, 1257, 1322, 1351, 1370, 1407, 1409, 1423, 1448, 1455, 1472, 1495, 1502, 1513, 1520, 1652, 1733, 3008, 3026, 3029, 3043, 3059, 3098, 3105, 3113, 3129, 3130, 3153, 3543, 3855
Zero-point energy: 126.2 kcal/mol
Entropy at 298.15 K (vibrations below 60 cm^-1 counted as 60): 458.1 J/(mol K)
Rotational constants (GHz): 3.071, 0.434, 0.402

24
CC(C)CC(=O)/C=C\B(O)O
C -1.9976 -1.3557 1.0652
H -2.2938 -0.4918 0.4736
H -0.1564 -2.8443 2.5188
H 0.7616 4.4932 -3.3360
O -0.4310 0.2623 -1.1693
H 1.4366 -1.2369 0.6540
H 0.7059 -3.5217 1.1361
H 2.1888 3.2456 -0.3553
H 0.4237 -0.3771 1.7803
H 1.8785 1.3308 0.9106
C 1.4405 2.5546 -0.7330
H -0.6877 -2.1689 -0.4143
C -0.2474 -3.1057 1.4626
H -1.0035 -3.8854 1.3778
H -0.4394 1.5498 -2.3002
C 1.2748 1.4489 0.0171
B 0.7476 3.0392 -2.0673
C 0.3433 0.3186 -0.2259
H -1.9783 -1.0654 2.1181
H -2.7612 -2.1237 0.9469
O -0.2147 2.3861 -2.7464
O 1.2089 4.2402 -2.5254
C 0.4343 -0.8087 0.7738
C -0.6334 -1.8840 0.6382

CC(C)CC(=O)/C=C/C(C)(C)C, C11H20O:

Harmonic vibrations (cm^-1): 30, 38, 81, 95, 116, 155, 188, 215, 230, 234, 262, 284, 304, 311, 340, 341, 363, 393, 420, 429, 480, 524, 574, 650, 782, 837, 843, 867, 922, 934, 949, 951, 964, 964, 980, 992, 1015, 1051, 1053, 1125, 1144, 1206, 1206, 1233, 1244, 1260, 1299, 1314, 1335, 1341, 1372, 1398, 1404, 1405, 1407, 1421, 1429, 1459, 1487, 1492, 1494, 1495, 1501, 1510, 1511, 1511, 1521, 1526, 1688, 1730, 3017, 3024, 3026, 3027, 3028, 3034, 3052, 3065, 3095, 3102, 3102, 3106, 3109, 3110, 3110, 3114, 3115, 3131, 3135, 3184
Zero-point energy: 180.6 kcal/mol
Entropy at 298.15 K (vibrations below 60 cm^-1 counted as 60): 501.7 J/(mol K)
Rotational constants (GHz): 1.753, 0.370, 0.343

32
CC(C)CC(=O)/C=C/C(C)(C)C
C 0.2988 -3.0895 -1.4011
H 2.1510 3.1124 2.1231
H 0.8941 -0.5974 -0.4585
H -1.7177 1.4731 3.0910
C -1.3938 -1.8663 -2.7681
H 0.6082 0.3541 1.5479
C 1.5307 2.6499 2.8915
C -0.9998 1.1572 0.3850
C -0.0464 -0.6915 -0.9946
O -1.9692 1.8703 0.5703
H -2.0150 0.0645 -1.1734
H -0.2678 0.8007 3.8529
H -2.1886 -2.1250 -2.0683
H -1.6633 -0.9340 -3.2641
C -1.0603 0.1164 -0.6658
C 0.1483 2.3003 2.3551
H 1.1033 -2.1795 -3.8424
H 0.8186 -0.4542 -3.5747
H -0.4589 -3.3715 -0.6702
H 1.2617 -3.0353 -0.8911
H 0.3589 -3.8750 -2.1553
H 2.0455 1.7536 3.2440
H -0.8263 2.4159 4.2850
H -0.3306 3.2085 1.9853
H 2.0141 -1.3169 -2.6000
H -1.3440 -2.6488 -3.5256
H 1.4590 3.3421 3.7303
C -0.0493 -1.7515 -2.0612
H 1.0472 1.6739 0.4894
C 1.0389 -1.4008 -3.0813
C -0.7224 1.7128 3.4588
C 0.2753 1.3316 1.1862

CC(C)CC(=O)/C=C\C(C)(C)C, C11H20O:

Harmonic vibrations (cm^-1): 11, 45, 91, 94, 129, 185, 216, 228, 234, 240, 251, 266, 275, 300, 348, 361, 364, 387, 406, 426, 445, 567, 604, 708, 752, 781, 847, 883, 906, 933, 946, 956, 962, 968, 981, 989, 1011, 1061, 1062, 1082, 1122, 1178, 1208, 1239, 1248, 1255, 1261, 1318, 1329, 1369, 1395, 1397, 1402, 1405, 1421, 1424, 1452, 1459, 1483, 1494, 1495, 1499, 1501, 1508, 1512, 1516, 1520, 1532, 1658, 1746, 3008, 3024, 3025, 3027, 3030, 3033, 3043, 3058, 3095, 3096, 3099, 3101, 3102, 3110, 3110, 3118, 3126, 3153, 3154, 3155
Zero-point energy: 180.6 kcal/mol
Entropy at 298.15 K (vibrations below 60 cm^-1 counted as 60): 496.6 J/(mol K)
Rotational constants (GHz): 2.302, 0.384, 0.370

32
CC(C)CC(=O)/C=C\C(C)(C)C
H -2.1310 -0.4342 0.1051
H -2.9914 0.6357 -1.0163
C 3.7416 -2.4038 -0.6731
C 0.6973 -0.1080 -0.0235
C -1.6937 1.4400 2.0990
H -2.4783 3.7787 0.9378
C 2.2884 -2.0844 -0.3456
H 3.9493 -2.2146 -1.7284
H 2.7928 0.0173 -0.1900
H 1.4999 -2.8159 -2.2190
C 2.0010 -0.6140 -0.6091
H 1.0923 1.7559 -1.0451
H -1.1972 2.3117 2.5272
C -2.9484 2.8889 0.5162
H 4.4267 -1.7956 -0.0822
H 2.1137 -2.2702 0.7161
C -2.0197 1.6764 0.6209
C 0.3403 1.2726 -0.4316
C -2.7409 0.4611 0.0309
C 1.3492 -2.9760 -1.1488
H -3.2046 3.0975 -0.5235
H 1.5430 -4.0280 -0.9400
H -0.7550 2.9910 -0.5953
H -2.6211 1.2754 2.6503
H -3.8733 2.7034 1.0623
H 0.3074 -2.7703 -0.9110
H -3.6706 0.2926 0.5769
H -1.0549 0.5708 2.2240
H 2.0022 -0.4074 -1.6846
H 3.9628 -3.4522 -0.4747
C -0.7628 1.9940 -0.1624
O 0.0351 -0.7883 0.7374